## Computed effects of one substituent (isolated molecules, 298.15 K, machine-learned potential, ±0.02 eV)

### Bond dissociation enthalpy

substituent	molecule	product	bond dissociation enthalpy (eV)
dihydroxyboryl	O=[N+]([O-])c1ccc(B(O)O)cc1	O=[N+]([O-])c1c[c]c(B(O)O)cc1 + [H]	4.814
carbamoyl	NC(=O)c1ccc([N+](=O)[O-])cc1	NC(=O)c1[c]cc([N+](=O)[O-])cc1 + [H]	4.839
dimethylamino	CN(C)c1ccc([N+](=O)[O-])cc1	CN(C)c1[c]cc([N+](=O)[O-])cc1 + [H]	4.858
isopropyl	CC(C)c1ccc([N+](=O)[O-])cc1	CC(C)c1[c]cc([N+](=O)[O-])cc1 + [H]	4.888
phenyl	O=[N+]([O-])c1ccc(-c2ccccc2)cc1	O=[N+]([O-])c1c[c]c(-c2ccccc2)cc1 + [H]	4.911
methoxy	COc1ccc([N+](=O)[O-])cc1	COc1[c]cc([N+](=O)[O-])cc1 + [H]	4.912
H	O=[N+]([O-])c1ccccc1	O=[N+]([O-])c1c[c]ccc1 + [H]	4.923
mercapto	O=[N+]([O-])c1ccc(S)cc1	O=[N+]([O-])c1c[c]c(S)cc1 + [H]	4.925
aminomethyl	NCc1ccc([N+](=O)[O-])cc1	NCc1[c]cc([N+](=O)[O-])cc1 + [H]	4.933
ethynyl	C#Cc1ccc([N+](=O)[O-])cc1	C#Cc1[c]cc([N+](=O)[O-])cc1 + [H]	4.977
chloro	O=[N+]([O-])c1ccc(Cl)cc1	O=[N+]([O-])c1c[c]c(Cl)cc1 + [H]	4.999
nitro	O=[N+]([O-])c1ccc([N+](=O)[O-])cc1	O=[N+]([O-])c1[c]cc([N+](=O)[O-])cc1 + [H]	5.046

substituent	molecule	product	bond dissociation enthalpy (eV)
aminomethyl	CC(CN)CCC#N	CC(CN)C[CH]C#N + [H]	3.996
trifluoromethyl	CC(CCC#N)C(F)(F)F	CC(C[CH]C#N)C(F)(F)F + [H]	4.022
ethyl	CCC(C)CCC#N	CCC(C)C[CH]C#N + [H]	4.023
acetyl	CC(=O)C(C)CCC#N	CC(=O)C(C)C[CH]C#N + [H]	4.024
carbamoyl	CC(CCC#N)C(N)=O	CC(C[CH]C#N)C(N)=O + [H]	4.038
methoxycarbonyl	COC(=O)C(C)CCC#N	COC(=O)C(C)C[CH]C#N + [H]	4.051
formyl	CC(C=O)CCC#N	CC(C=O)C[CH]C#N + [H]	4.051
mercapto	CC(S)CCC#N	CC(S)C[CH]C#N + [H]	4.055
hydroxy	CC(O)CCC#N	CC(O)C[CH]C#N + [H]	4.058
fluoro	CC(F)CCC#N	CC(F)C[CH]C#N + [H]	4.060
methylthio	CSC(C)CCC#N	CSC(C)C[CH]C#N + [H]	4.064
cyano	CC(C#N)CCC#N	CC(C#N)C[CH]C#N + [H]	4.075

### Proton affinity

substituent	molecule	product	proton affinity (eV)
trifluoromethyl	CS(=O)(=O)c1ccc(C(F)(F)F)nn1	CS(=O)(=O)c1ccc(C(F)(F)F)n[nH+]1	8.807
fluoro	CS(=O)(=O)c1ccc(F)nn1	CS(=O)(=O)c1ccc(F)n[nH+]1	8.900
formyl	CS(=O)(=O)c1ccc(C=O)nn1	CS(=O)(=O)c1ccc(C=O)n[nH+]1	8.930
bromo	CS(=O)(=O)c1ccc(Br)nn1	CS(=O)(=O)c1ccc(Br)n[nH+]1	9.019
carbamoyl	CS(=O)(=O)c1ccc(C(N)=O)nn1	CS(=O)(=O)c1ccc(C(N)=O)n[nH+]1	9.020
methoxycarbonyl	COC(=O)c1ccc(S(C)(=O)=O)nn1	COC(=O)c1ccc(S(C)(=O)=O)[nH+]n1	9.135
hydroxy	CS(=O)(=O)c1ccc(O)nn1	CS(=O)(=O)c1ccc(O)n[nH+]1	9.156
hydroxymethyl	CS(=O)(=O)c1ccc(CO)nn1	CS(=O)(=O)c1ccc(CO)n[nH+]1	9.302
methyl	Cc1ccc(S(C)(=O)=O)nn1	Cc1ccc(S(C)(=O)=O)[nH+]n1	9.330
ethyl	CCc1ccc(S(C)(=O)=O)nn1	CCc1ccc(S(C)(=O)=O)[nH+]n1	9.363
methylthio	CSc1ccc(S(C)(=O)=O)nn1	CSc1ccc(S(C)(=O)=O)[nH+]n1	9.364
dimethylamino	CN(C)c1ccc(S(C)(=O)=O)nn1	CN(C)c1ccc(S(C)(=O)=O)[nH+]n1	9.732